Conformers (computed, gas phase, atoms numbered as in the SMILES, hydrogens last, machine-learned potential, ±0.004 eV)

**CSN[C@H](C(=O)O)c1ccc([N+](=O)[O-])cc1**

conformer	shape	ΔE (eV)
1	C1-S2-N3-C4 -108°; S2-N3-C4-C5 -157°; N3-C4-C5-O6 7°; C4-C5-O7-H22 -178°; N3-C4-C8-C9 54°	0.000
2	C1-S2-N3-C4 118°; S2-N3-C4-C5 -68°; N3-C4-C5-O6 -28°; C4-C5-O7-H22 176°; N3-C4-C8-C9 53°	0.026
3	C1-S2-N3-C4 -111°; S2-N3-C4-C5 -61°; N3-C4-C5-O6 -27°; C4-C5-O7-H22 178°; N3-C4-C8-C9 -104°	0.027
4	C1-S2-N3-C4 65°; S2-N3-C4-C5 -84°; N3-C4-C5-O6 -29°; C4-C5-O7-H22 176°; N3-C4-C8-C9 -100°	0.031
5	C1-S2-N3-C4 113°; S2-N3-C4-C5 175°; N3-C4-C5-O6 -32°; C4-C5-O7-H22 176°; N3-C4-C8-C9 -116°	0.037

**CC(=O)CN(C=O)C(=O)O**

conformer	shape	ΔE (eV)
1	C1-C2-C4-N5 176°; C2-C4-N5-C6 -84°; C4-N5-C6-O7 -6°; C4-N5-C8-O9 7°; N5-C8-O10-H17 179°	0.000
2	C1-C2-C4-N5 175°; C2-C4-N5-C6 -90°; C4-N5-C6-O7 -6°; C4-N5-C8-O9 -174°; N5-C8-O10-H17 -179°	0.018
3	C1-C2-C4-N5 25°; C2-C4-N5-C6 -103°; C4-N5-C6-O7 2°; C4-N5-C8-O9 179°; N5-C8-O10-H17 180°	0.069
4	C1-C2-C4-N5 -7°; C2-C4-N5-C6 94°; C4-N5-C6-O7 -2°; C4-N5-C8-O9 2°; N5-C8-O10-H17 -180°	0.075
5	C1-C2-C4-N5 130°; C2-C4-N5-C6 -99°; C4-N5-C6-O7 5°; C4-N5-C8-O9 155°; N5-C8-O10-H17 -26°; hydrogen bond O10-H···O3 1.75 Å	0.154

**C=C(/C=C/OC(F)(F)F)C(F)(F)F**

conformer	shape	ΔE (eV)
1	C1-C2-C3-C4 -180°; C3-C4-O5-C6 -180°; C4-O5-C6-F7 180°; C1-C2-C10-F11 0°	0.000
2	C1-C2-C3-C4 180°; C3-C4-O5-C6 0°; C4-O5-C6-F7 61°; C1-C2-C10-F11 0°	0.062
3	C1-C2-C3-C4 -38°; C3-C4-O5-C6 180°; C4-O5-C6-F7 -59°; C1-C2-C10-F11 -2°	0.063
4	C1-C2-C3-C4 -42°; C3-C4-O5-C6 -2°; C4-O5-C6-F7 -60°; C1-C2-C10-F11 -3°	0.116